Electron affinities of radicals (computed, isolated molecules, 298.15 K, machine-learned potential, ±3 kJ/mol):

radical: anion | electron affinity (kJ/mol)
CS(=O)(=O)[CH]NC(=O)C(S)CC(F)(F)F: CS(=O)(=O)[CH-]NC(=O)C(S)CC(F)(F)F | 224
CS(=O)(=O)CNC(=O)[C](S)CC(F)(F)F: CS(=O)(=O)CNC(=O)[C-](S)CC(F)(F)F | 266
[CH2]S(=O)(=O)CNC(=O)C(S)CC(F)(F)F: [CH2-]S(=O)(=O)CNC(=O)C(S)CC(F)(F)F | 272
FC(F)(F)C1=C[N]C=C1: FC(F)(F)c1cc[n-]c1 | 281
CS(=O)(=O)CNC(=O)C([S])CC(F)(F)F: CS(=O)(=O)CNC(=O)C([S-])CC(F)(F)F | 331
CS(=O)(=O)C[N]C(=O)C(S)CC(F)(F)F: CS(=O)(=O)C[N-]C(=O)C(S)CC(F)(F)F | 393